Tautomeric equilibria, computed (isolated molecules, 298.15 K, ±0.02 eV)

tautomer A: tautomer B, ΔH (A to B) (eV), ΔG (A to B) (eV), B at equilibrium (%)
O=C(CBr)NCc1ccccc1: OC(CBr)=NCc1ccccc1, 0.669, 0.686, <1
O=C(CBr)NCc1ccccc1: OC(=CBr)NCc1ccccc1, 0.999, 1.017, <1
O=C(CC(=O)OO)NCCO: O=C(CC(O)=NCCO)OO, 0.543, 0.571, <1
O=C(CC(=O)OO)NCCO: O=C(C=C(O)NCCO)OO, 0.321, 0.329, <1
O=C(CC(=O)OO)NCCO: O=C(C=C(O)OO)NCCO, 0.595, 0.588, <1
O=C(CC(=O)OO)NCCO: OCCN=C(O)C=C(O)OO, 1.411, 1.410, <1
O=C(CC(F)(F)F)NCC1CC1: OC(=CC(F)(F)F)NCC1CC1, 0.856, 0.860, <1
O=C(CC(F)(F)F)NCC1CC1: OC(CC(F)(F)F)=NCC1CC1, 0.639, 0.647, <1